**Bond dissociation enthalpies (calculated, isolated molecules, 298.15 K, some bonds left out, ±2 kJ/mol)**

CCn1cnc(SC)n1

| bond | radicals formed | bond dissociation enthalpy (kJ/mol) |
| --- | --- | --- |
| C-H | CCn1[c]nc(SC)n1 + hydrogen atom, [H] | 495 |
| C-H | [CH2]Cn1cnc(SC)n1 + hydrogen atom, [H] | 431 |
| C-H | [CH2]Sc1ncn(CC)n1 + hydrogen atom, [H] | 398 |
| C-H | C[CH]n1cnc(SC)n1 + hydrogen atom, [H] | 389 |
| C-S | CCn1cn[c]n1 + C[S] | 388 |
| C-C | methyl radical, [CH3] + [CH2]n1cnc(SC)n1 | 355 |
| C-N | ethyl radical, [CH2]C + CSC1=N[N]C=N1 | 354 |
| C-S | CCn1cnc([S])n1 + methyl radical, [CH3] | 297 |

CCn1cncn1

| bond | radicals formed | bond dissociation enthalpy (kJ/mol) |
| --- | --- | --- |
| C-H | CCn1cn[c]n1 + hydrogen atom, [H] | 495 |
| C-H | CCn1[c]ncn1 + hydrogen atom, [H] | 495 |
| C-H | [CH2]Cn1cncn1 + hydrogen atom, [H] | 431 |
| C-N | ethyl radical, [CH2]C + C1=NC=N[N]1 | 405 |
| C-H | C[CH]n1cncn1 + hydrogen atom, [H] | 392 |
| C-C | methyl radical, [CH3] + [CH2]n1cncn1 | 358 |

CCn1nccn1

| bond | radicals formed | bond dissociation enthalpy (kJ/mol) |
| --- | --- | --- |
| C-H | CCn1n[c]cn1 + hydrogen atom, [H] | 501 |
| C-H | [CH2]Cn1nccn1 + hydrogen atom, [H] | 432 |
| C-H | C[CH]n1nccn1 + hydrogen atom, [H] | 387 |
| C-C | methyl radical, [CH3] + [CH2]n1nccn1 | 355 |

CCn1ncnc1F

| bond | radicals formed | bond dissociation enthalpy (kJ/mol) |
| --- | --- | --- |
| C-F | CCn1[c]ncn1 + fluorine atom, [F] | 544 |
| C-H | CCn1n[c]nc1F + hydrogen atom, [H] | 496 |
| C-H | [CH2]Cn1ncnc1F + hydrogen atom, [H] | 433 |
| C-H | C[CH]n1ncnc1F + hydrogen atom, [H] | 400 |
| C-N | ethyl radical, [CH2]C + FC1=NC=N[N]1 | 385 |
| C-C | methyl radical, [CH3] + [CH2]n1ncnc1F | 361 |

CCn1ncnn1

| bond | radicals formed | bond dissociation enthalpy (kJ/mol) |
| --- | --- | --- |
| C-H | CCn1n[c]nn1 + hydrogen atom, [H] | 507 |
| C-H | [CH2]Cn1ncnn1 + hydrogen atom, [H] | 433 |
| C-N | ethyl radical, [CH2]C + C1=N[N]N=N1 | 431 |
| C-H | C[CH]n1ncnn1 + hydrogen atom, [H] | 392 |
| C-C | methyl radical, [CH3] + [CH2]n1ncnn1 | 361 |

CCn1nnnc1C#N

| bond | radicals formed | bond dissociation enthalpy (kJ/mol) |
| --- | --- | --- |
| C-C | CCn1[c]nnn1 + [C]#N | 567 |
| C-H | [CH2]Cn1nnnc1C#N + hydrogen atom, [H] | 433 |
| C-N | ethyl radical, [CH2]C + N#CC1=NN=N[N]1 | 421 |
| C-H | C[CH]n1nnnc1C#N + hydrogen atom, [H] | 394 |
| C-C | methyl radical, [CH3] + [CH2]n1nnnc1C#N | 367 |

CN(B(O)O)C1CCC1

| bond | radicals formed | bond dissociation enthalpy (kJ/mol) |
| --- | --- | --- |
| B-O | CN([B]O)C1CCC1 + hydroxyl radical, [OH] | 602 |
| B-N | C[N]C1CCC1 + O[B]O | 488 |
| O-H | CN(B([O])O)C1CCC1 + hydrogen atom, [H] | 477 |
| C-H | CN(B(O)O)C1C[CH]C1 + hydrogen atom, [H] | 421 |
| C-H | CN(B(O)O)C1[CH]CC1 + hydrogen atom, [H] | 420 |
| C-N | C[N]B(O)O + [CH]1CCC1 | 392 |
| C-H | [CH2]N(B(O)O)C1CCC1 + hydrogen atom, [H] | 384 |
| C-H | CN(B(O)O)[C]1CCC1 + hydrogen atom, [H] | 381 |
| C-N | methyl radical, [CH3] + OB(O)[N]C1CCC1 | 372 |

CN(C)C#CC1CN1C

| bond | radicals formed | bond dissociation enthalpy (kJ/mol) |
| --- | --- | --- |
| C-N | C[N]C + [C]#CC1CN1C | 463 |
| C-C | [C]#CN(C)C + CN1[CH]C1 | 455 |
| C-H | CN(C)C#CC1[CH]N1C + hydrogen atom, [H] | 432 |
| C-H | [CH2]N1CC1C#CN(C)C + hydrogen atom, [H] | 403 |
| C-H | CN(C)C#C[C]1CN1C + hydrogen atom, [H] | 399 |
| C-H | [CH2]N(C)C#CC1CN1C + hydrogen atom, [H] | 391 |
| C-N | CN(C)C#CC1C[N]1 + methyl radical, [CH3] | 330 |